Conformers of N#CCNC(=O)OCF (calculated, gas phase, atoms numbered as in the SMILES, hydrogens last, ±0.1 kcal/mol)

conformer	shape	energy above the lowest (kcal/mol)
1	C2-C3-N4-C5 -94°; C3-N4-C5-O6 -10°; N4-C5-O7-C8 172°; C5-O7-C8-F9 -84°	0.00
2	C2-C3-N4-C5 89°; C3-N4-C5-O6 11°; N4-C5-O7-C8 -173°; C5-O7-C8-F9 85°	0.00
3	C2-C3-N4-C5 75°; C3-N4-C5-O6 -171°; N4-C5-O7-C8 173°; C5-O7-C8-F9 -87°	1.60
4	C2-C3-N4-C5 91°; C3-N4-C5-O6 12°; N4-C5-O7-C8 -179°; C5-O7-C8-F9 -179°	2.19
5	C2-C3-N4-C5 -175°; C3-N4-C5-O6 -169°; N4-C5-O7-C8 -174°; C5-O7-C8-F9 87°	2.62

14
N#CCNC(=O)OCF conformer 1, 0.00 kcal/mol
N 1.9046 -3.1672 0.8143
C 1.2217 -2.3091 1.1784
C 0.3223 -1.2343 1.6323
N -0.4697 -0.6818 0.5649
C -0.0329 0.4208 -0.0958
O 0.9023 1.1055 0.2242
O -0.8307 0.6412 -1.1784
C -0.5992 1.8493 -1.8434
F -1.2934 2.8444 -1.2181
H -0.3243 -1.6290 2.4126
H 0.9209 -0.4295 2.0524
H -1.1786 -1.2397 0.1239
H 0.4554 2.1037 -1.8235
H -0.9984 1.7258 -2.8438

14
N#CCNC(=O)OCF conformer 2, 0.00 kcal/mol
N -0.1625 -2.2047 2.9873
C 0.0964 -2.1146 1.8647
C 0.3841 -2.0003 0.4240
N -0.3580 -0.9415 -0.2097
C 0.1672 0.3110 -0.2437
O 1.2973 0.6037 0.0433
O -0.7853 1.1871 -0.6684
C -0.3267 2.4873 -0.9035
F 0.1754 2.5622 -2.1705
H 1.4432 -1.7932 0.2930
H 0.1543 -2.9496 -0.0534
H -1.3527 -1.0274 -0.3185
H -1.1957 3.1323 -0.8379
H 0.4630 2.7477 -0.2066

14
N#CCNC(=O)OCF conformer 3, 1.60 kcal/mol
N -0.7871 1.7924 -2.6256
C -0.0247 1.6237 -1.7738
C 0.9363 1.4142 -0.6754
N 0.3058 1.2018 0.6045
C -0.3170 0.0451 0.9622
O -0.9752 -0.1033 1.9555
O -0.0749 -0.9231 0.0334
C -0.5365 -2.1994 0.3760
F 0.4227 -2.8344 1.1103
H 1.5604 0.5602 -0.9215
H 1.5776 2.2892 -0.6052
H 0.0216 2.0010 1.1425
H -1.4392 -2.1319 0.9737
H -0.6698 -2.7356 -0.5568

14
N#CCNC(=O)OCF conformer 4, 2.19 kcal/mol
N 1.1102 -3.0006 1.8503
C 0.2262 -2.3036 1.5891
C -0.8865 -1.3880 1.2821
N -0.4409 -0.0565 0.9609
C -0.1834 0.2617 -0.3383
O -0.4840 -0.4099 -1.2955
O 0.4297 1.4576 -0.4100
C 0.7085 1.8678 -1.7375
F 1.3303 3.0619 -1.6142
H -1.5599 -1.3603 2.1354
H -1.4304 -1.7731 0.4231
H 0.0213 0.4919 1.6646
H -0.2164 1.9947 -2.2932
H 1.3753 1.1565 -2.2168